Tautomeric equilibria, computed (isolated molecules, 298.15 K, from a machine-learned potential, ±1.9 kJ/mol)

{"tautomer_a": "CC(=O)Oc1nc(Br)cs1", "tautomer_b": "C=C(O)Oc1nc(Br)cs1", "delta_h_a_to_b_kj_per_mol": 91.0, "delta_g_a_to_b_kj_per_mol": 94.6}
{"tautomer_a": "ON=Cc1nccnn1", "tautomer_b": "ON=C=C1N=NC=CN1", "delta_h_a_to_b_kj_per_mol": 188.8, "delta_g_a_to_b_kj_per_mol": 181.1}
{"tautomer_a": "ON=Cc1nccnn1", "tautomer_b": "O=NC=C1N=CC=NN1", "delta_h_a_to_b_kj_per_mol": 54.1, "delta_g_a_to_b_kj_per_mol": 54.4}
{"tautomer_a": "ON=Cc1nccnn1", "tautomer_b": "O=NC=C1N=NC=CN1", "delta_h_a_to_b_kj_per_mol": 107.2, "delta_g_a_to_b_kj_per_mol": 105.2}
{"tautomer_a": "NCCC(=O)ON=Cc1ccc(N)cc1", "tautomer_b": "N=C1C=CC(=CNOC(O)=CCN)C=C1", "delta_h_a_to_b_kj_per_mol": 209.3, "delta_g_a_to_b_kj_per_mol": 211.7}
{"tautomer_a": "NCCC(=O)ON=Cc1ccc(N)cc1", "tautomer_b": "N=C1C=CC(=CNOC(=O)CCN)C=C1", "delta_h_a_to_b_kj_per_mol": 118.6, "delta_g_a_to_b_kj_per_mol": 119.9}
{"tautomer_a": "NCCC(=O)ON=Cc1ccc(N)cc1", "tautomer_b": "NCC=C(O)ON=Cc1ccc(N)cc1", "delta_h_a_to_b_kj_per_mol": 80.7, "delta_g_a_to_b_kj_per_mol": 83.3}
{"tautomer_a": "CNC(=O)C(N)c1ccc(OC)cc1", "tautomer_b": "CN=C(O)C(N)c1ccc(OC)cc1", "delta_h_a_to_b_kj_per_mol": 56.1, "delta_g_a_to_b_kj_per_mol": 57.5}
{"tautomer_a": "CNC(=O)C(N)c1ccc(OC)cc1", "tautomer_b": "CNC(O)=C(N)c1ccc(OC)cc1", "delta_h_a_to_b_kj_per_mol": 88.7, "delta_g_a_to_b_kj_per_mol": 90.4}
{"tautomer_a": "CNC(=O)C(N)c1ccc(OC)cc1", "tautomer_b": "CNC(O)C(=N)c1ccc(OC)cc1", "delta_h_a_to_b_kj_per_mol": 79.1, "delta_g_a_to_b_kj_per_mol": 82.5}
{"tautomer_a": "CC(C)OC(=O)CBr", "tautomer_b": "CC(C)OC(O)=CBr", "delta_h_a_to_b_kj_per_mol": 98.6, "delta_g_a_to_b_kj_per_mol": 99.0}
{"tautomer_a": "CC(=O)Nc1ccc2cccc(CO)c2c1", "tautomer_b": "CC(O)=Nc1ccc2cccc(CO)c2c1", "delta_h_a_to_b_kj_per_mol": 39.0, "delta_g_a_to_b_kj_per_mol": 41.9}
{"tautomer_a": "CC(=O)Nc1ccc2cccc(CO)c2c1", "tautomer_b": "C=C(O)Nc1ccc2cccc(CO)c2c1", "delta_h_a_to_b_kj_per_mol": 99.1, "delta_g_a_to_b_kj_per_mol": 101.7}
{"tautomer_a": "ONc1ccnnn1", "tautomer_b": "ON=c1cc[nH]nn1", "delta_h_a_to_b_kj_per_mol": 11.9, "delta_g_a_to_b_kj_per_mol": 10.1}
{"tautomer_a": "ONc1ccnnn1", "tautomer_b": "O=NC1=CC=NNN1", "delta_h_a_to_b_kj_per_mol": 136.3, "delta_g_a_to_b_kj_per_mol": 136.7}
{"tautomer_a": "ONc1ccnnn1", "tautomer_b": "ON=c1ccnn[nH]1", "delta_h_a_to_b_kj_per_mol": -10.6, "delta_g_a_to_b_kj_per_mol": -10.5}
{"tautomer_a": "ONc1ccnnn1", "tautomer_b": "O=NC1=NNNC=C1", "delta_h_a_to_b_kj_per_mol": 145.4, "delta_g_a_to_b_kj_per_mol": 144.3}
{"tautomer_a": "CC(C)c1nccc(C=O)n1", "tautomer_b": "C=C(C)C1=NC(C=O)C=CN1", "delta_h_a_to_b_kj_per_mol": 113.4, "delta_g_a_to_b_kj_per_mol": 110.9}
{"tautomer_a": "CC(C)c1nccc(C=O)n1", "tautomer_b": "CC(C)=C1N=C(C=O)C=CN1", "delta_h_a_to_b_kj_per_mol": 85.2, "delta_g_a_to_b_kj_per_mol": 81.2}
{"tautomer_a": "CC(C)c1nccc(C=O)n1", "tautomer_b": "C=C(C)C1=NC=CC(C=O)N1", "delta_h_a_to_b_kj_per_mol": 115.4, "delta_g_a_to_b_kj_per_mol": 113.6}
{"tautomer_a": "CC(C)c1cccnc1N", "tautomer_b": "CC(C)c1ccc[nH]c1=N", "delta_h_a_to_b_kj_per_mol": 53.3, "delta_g_a_to_b_kj_per_mol": 53.7}
{"tautomer_a": "CC(C)CNC(=O)NCN", "tautomer_b": "CC(C)CN=C(O)NCN", "delta_h_a_to_b_kj_per_mol": 68.9, "delta_g_a_to_b_kj_per_mol": 69.8}
{"tautomer_a": "CC(C)CNC(=O)NCN", "tautomer_b": "CC(C)CNC(O)=NCN", "delta_h_a_to_b_kj_per_mol": 52.9, "delta_g_a_to_b_kj_per_mol": 52.8}
{"tautomer_a": "CNC(=O)C(N)C(C)(C)C", "tautomer_b": "CNC(O)=C(N)C(C)(C)C", "delta_h_a_to_b_kj_per_mol": 116.3, "delta_g_a_to_b_kj_per_mol": 117.8}
{"tautomer_a": "CNC(=O)C(N)C(C)(C)C", "tautomer_b": "CNC(O)C(=N)C(C)(C)C", "delta_h_a_to_b_kj_per_mol": 89.5, "delta_g_a_to_b_kj_per_mol": 92.8}
{"tautomer_a": "CNC(=O)C(N)C(C)(C)C", "tautomer_b": "CN=C(O)C(N)C(C)(C)C", "delta_h_a_to_b_kj_per_mol": 55.1, "delta_g_a_to_b_kj_per_mol": 56.7}
{"tautomer_a": "C#CN1CCC(C(C)C)CC1=O", "tautomer_b": "C#CN1CCC(C(C)C)C=C1O", "delta_h_a_to_b_kj_per_mol": 79.7, "delta_g_a_to_b_kj_per_mol": 79.5}